## Bonds broken and formed (calculated, gas phase, 298.15 K, bond dissociation enthalpies in kJ/mol, ±2 kJ/mol)

CCOS(=O)(=O)OC + S (hydrogen sulfide) → COS(=O)(=O)OCS + C (methane)
Broken: C-C in CCOS(=O)(=O)OC 386.4, S-H in S (hydrogen sulfide) 380.5
Formed: C-S in COS(=O)(=O)OCS 310.9, C-H in C (methane) 438.0
ΔH = 766.9 - 748.9 = 18.0 kJ/mol

NNc1cncnc1F + Cl (hydrogen chloride) → NNc1c(F)ncnc1Cl + [H][H] (hydrogen)
Broken: C-H in NNc1cncnc1F 449.0, Cl-H in Cl (hydrogen chloride) 431.1
Formed: C-Cl in NNc1c(F)ncnc1Cl 380.2, H-H in [H][H] (hydrogen) 435.4
ΔH = 880.1 - 815.6 = 64.5 kJ/mol